# Bonds broken and formed, calculated (gas phase, 298.15 K, bond dissociation enthalpies in kJ/mol, from a machine-learned potential, ±2 kJ/mol)

CC(C)CC(N=O)S(C)(=O)=O + chloromethane, CCl → CC(C)(C)CC(N=O)S(C)(=O)=O + hydrogen chloride, Cl; broken C-H in CC(C)CC(N=O)S(C)(=O)=O 401, C-Cl in chloromethane, CCl 350; formed C-C in CC(C)(C)CC(N=O)S(C)(=O)=O 360, H-Cl in hydrogen chloride, Cl 431; ΔH 751 - 791 = -40 kJ/mol

CCCOC(=O)C(N)[N+](=O)[O-] + hydrogen chloride, Cl → chloromethane, CCl + CCOC(=O)C(N)[N+](=O)[O-]; broken C-C in CCCOC(=O)C(N)[N+](=O)[O-] 383, Cl-H in hydrogen chloride, Cl 431; formed C-Cl in chloromethane, CCl 350, C-H in CCOC(=O)C(N)[N+](=O)[O-] 431; ΔH 814 - 781 = 33 kJ/mol

CC(Cl)CCCO + water, O → CC(Cl)CCCOO + hydrogen, [H][H]; broken O-H in CC(Cl)CCCO 440, O-H in water, O 496; formed O-O in CC(Cl)CCCOO 191, H-H in hydrogen, [H][H] 435; ΔH 936 - 626 = 310 kJ/mol